Distorted molecules, calculated positions (nm), displacements from the relaxed shape (nm), forces (kJ/mol/nm, ±9) and work on the way back, half of force times distance (kJ/mol). Atoms in the order of the SMILES, hydrogens last

## O=C(O)C[C@H](C(=O)O)c1ccco1

atom x y z dx dy dz Fx Fy Fz work
O1 -0.1397 -0.0170 -0.2941 0.0008 0.0030 -0.0024 2436 -2698 1469 4.8
C2 -0.0476 -0.0971 -0.2560 0.0006 -0.0080 0.0015 -3863 4611 -1379 20.6
O3 0.0173 -0.1670 -0.3419 0.0015 0.0056 -0.0007 2028 -2047 446 4.4
C4 0.0040 -0.1041 -0.1193 -0.0038 -0.0077 -0.0011 1611 4150 77 19.1
C5 -0.0442 0.0201 -0.0325 0.0008 0.0033 -0.0010 532 -2437 1045 4.3
C6 0.0068 0.1520 -0.0784 0.0027 0.0019 0.0073 3052 -386 -5106 14.9
O7 0.0942 0.1623 -0.1732 0.0007 -0.0013 -0.0085 -3055 -77 4019 18.1
O8 -0.0614 0.2538 -0.0312 0.0030 0.0009 0.0016 -482 -774 1088 0.2
C9 -0.0091 -0.0056 0.1135 -0.0045 -0.0070 0.0024 2205 735 -3676 11.9
C10 -0.0762 0.0006 0.2246 -0.0024 0.0029 -0.0030 530 -690 2563 5.5
C11 0.0272 -0.0180 0.3273 0.0037 0.0006 -0.0042 -6934 566 4590 22.3
C12 0.1385 -0.0174 0.2717 -0.0053 0.0059 0.0020 9472 -1198 -1530 30.2
O13 0.1310 -0.0172 0.1361 0.0019 -0.0060 0.0011 -1689 455 -229 3.1
H14 -0.0220 -0.1629 -0.4263 0.0047 -0.0004 0.0010 -872 400 -1464 2.9
H15 0.1143 -0.0961 -0.1232 -0.0021 -0.0021 0.0003 -479 -246 -116 -0.7
H16 -0.0199 -0.1921 -0.0754 0.0008 0.0006 0.0002 -835 -2547 1473 1.0
H17 -0.1510 0.0214 -0.0338 0.0028 0.0022 0.0009 -746 269 -225 0.8
H18 -0.0270 0.3312 -0.0712 -0.0002 -0.0020 -0.0003 578 1314 -688 1.3
H19 -0.1791 0.0121 0.2447 0.0013 0.0058 0.0067 -765 78 -162 0.8
H20 0.0040 -0.0243 0.4359 -0.0019 0.0017 -0.0015 425 132 -1067 -0.5
H21 0.2520 -0.0304 0.3145 0.0073 0.0043 0.0097 -3150 387 -1127 16.1

Sum of the work: 181.0 kJ/mol. Energy above the relaxed shape: 183.5 kJ/mol

## O=C(O)[C@H]1CC[C@@H](C2CC2)C1=O

atom x y z dx dy dz Fx Fy Fz work
O1 0.3301 -0.0301 0.1790 -0.0021 -0.0011 -0.0001 1609 3036 2881 3.5
C2 0.2546 -0.0967 0.1218 -0.0046 0.0037 0.0055 1597 -2559 -2359 14.9
O3 0.3090 -0.1720 0.0238 0.0032 0.0155 -0.0023 -1426 -1162 -933 10.2
C4 0.1134 -0.1175 0.1364 0.0059 -0.0142 0.0005 -761 11388 -4677 84.3
C5 0.0541 0.0153 0.2087 0.0017 -0.0036 -0.0005 -1024 -1835 -1049 -2.7
C6 0.0009 0.1045 0.1000 -0.0007 -0.0056 0.0031 3114 1936 -1662 9.1
C7 -0.0618 0.0144 0.0025 -0.0016 0.0009 0.0073 3009 -515 -3284 14.6
C8 -0.0860 0.0708 -0.1336 -0.0036 0.0050 0.0099 5777 590 -1232 15.0
C9 -0.2008 0.1448 -0.1740 0.0074 0.0024 -0.0006 -3437 5096 3576 7.7
C10 -0.1867 0.0227 -0.2233 0.0018 0.0185 0.0063 541 -8981 -5691 100.5
C11 0.0422 -0.1031 -0.0090 0.0071 0.0013 -0.0104 -1375 1012 5400 32.3
O12 0.0595 -0.1895 -0.0844 0.0019 -0.0053 0.0025 191 -1998 -3657 -0.9
H13 0.2305 -0.2159 -0.0171 -0.0006 0.0080 0.0076 1139 -80 -265 1.7
H14 0.0890 -0.1878 0.1891 0.0024 0.0102 0.0029 -2512 -8050 4779 37.1
H15 -0.0316 -0.0092 0.2684 -0.0008 0.0017 -0.0047 -530 -656 369 1.2
H16 0.1229 0.0516 0.2763 -0.0058 -0.0137 0.0055 1608 1151 997 9.8
H17 0.0944 0.1659 0.0409 0.0087 0.0038 -0.0096 -2452 -1459 1615 21.2
H18 -0.0775 0.1726 0.1232 -0.0083 -0.0124 -0.0080 -19 1003 890 9.7
H19 -0.1497 -0.0249 0.0364 0.0058 -0.0018 0.0005 -2281 -1291 1194 5.2
H20 0.0109 0.0917 -0.1952 0.0034 -0.0070 -0.0011 -1507 -61 1519 3.2
H21 -0.2724 0.1476 -0.0936 0.0069 -0.0069 -0.0006 -439 419 212 3.0
H22 -0.2113 0.2274 -0.2342 -0.0096 0.0013 0.0069 548 1809 -1077 5.2
H23 -0.1601 -0.0113 -0.3318 0.0086 -0.0058 0.0033 -128 1498 1753 2.0
H24 -0.2334 -0.0661 -0.1894 0.0130 0.0102 -0.0025 -1241 -291 704 10.4

Sum of the work: 398.2 kJ/mol. Energy above the relaxed shape: 386.2 kJ/mol

## CN(C)CS(C)(=O)=O

atom x y z dx dy dz Fx Fy Fz work
C1 0.0075 -0.1020 0.1532 -0.0033 -0.0039 -0.0156 3582 227 8606 73.5
N2 -0.0514 -0.0119 0.0761 0.0011 0.0071 0.0122 -846 -127 -7143 44.5
C3 -0.1930 -0.0221 0.0825 0.0044 0.0016 0.0054 -3431 -659 -3234 16.8
C4 -0.0104 -0.0623 -0.0661 0.0010 -0.0013 0.0016 -2329 73 -2030 2.8
S5 0.1336 0.0122 -0.1277 -0.0083 -0.0028 -0.0076 1176 4685 15572 70.6
C6 0.1060 0.1818 -0.1134 0.0004 -0.0057 0.0006 -582 3543 -1241 10.6
O7 0.1686 -0.0172 -0.2480 0.0069 0.0063 0.0088 2591 -4129 -13879 65.1
O8 0.2374 -0.0017 -0.0244 -0.0065 0.0105 -0.0016 -1143 -770 -744 -0.3
H9 0.1169 -0.0900 0.1545 -0.0019 0.0034 -0.0038 -343 -390 -521 -0.7
H10 -0.0199 -0.2031 0.1684 0.0013 0.0001 0.0038 -763 -1274 -993 2.4
H11 -0.0122 -0.0604 0.2670 0.0050 -0.0032 0.0014 313 -944 -1952 -0.9
H12 -0.2515 -0.1305 0.0611 -0.0143 -0.0050 -0.0050 1990 2081 876 21.6
H13 -0.2118 0.0127 0.1812 0.0134 -0.0006 0.0056 -1156 337 606 6.1
H14 -0.2458 0.0392 -0.0096 -0.0021 -0.0010 -0.0116 1314 -814 2638 16.3
H15 -0.0870 -0.0207 -0.1486 -0.0022 0.0104 -0.0062 1075 -1223 1825 13.2
H16 0.0070 -0.1790 -0.0824 0.0004 -0.0100 -0.0042 -620 2226 622 12.6
H17 0.2006 0.2504 -0.1297 0.0025 0.0126 0.0114 -1507 -1983 -204 15.5
H18 0.0785 0.2099 -0.0141 0.0029 -0.0030 -0.0013 -328 -345 768 0.5
H19 0.0221 0.2208 -0.1792 -0.0054 0.0107 0.0068 1005 -512 430 4.0

Sum of the work: 374.3 kJ/mol. Energy above the relaxed shape: 379.7 kJ/mol